Bonds broken and formed (calculated, isolated molecules, 298.15 K, bond dissociation enthalpies in kJ/mol, from a machine-learned potential, ±2 kJ/mol)

COC(=O)c1cscc1O + C -> CC(=O)c1cscc1O + CO
Broken: C-O in COC(=O)c1cscc1O 429.3, C-H in C 438.0
Formed: C-C in CC(=O)c1cscc1O 369.3, O-H in CO 438.1
ΔH = 867.3 - 807.4 = 59.9 kJ/mol